Conformers (computed, gas phase, atoms numbered as in the SMILES, hydrogens last, ±0.1 kcal/mol)

**CN(C)CC(=O)C(=O)CCC#N**

{"conformer": "1", "shape": "C1-N2-C4-C5 82°; N2-C4-C5-O6 -109°; C4-C5-C7-O8 36°; C5-C7-C9-C10 -178°; C7-C9-C10-C11 -178°", "delta_e_kcal_per_mol": 0.00}
{"conformer": "2", "shape": "C1-N2-C4-C5 -166°; N2-C4-C5-O6 -3°; C4-C5-C7-O8 2°; C5-C7-C9-C10 -177°; C7-C9-C10-C11 -179°", "delta_e_kcal_per_mol": 0.76}
{"conformer": "3", "shape": "C1-N2-C4-C5 -72°; N2-C4-C5-O6 4°; C4-C5-C7-O8 5°; C5-C7-C9-C10 171°; C7-C9-C10-C11 -70°", "delta_e_kcal_per_mol": 0.99}
{"conformer": "4", "shape": "C1-N2-C4-C5 65°; N2-C4-C5-O6 0°; C4-C5-C7-O8 1°; C5-C7-C9-C10 -180°; C7-C9-C10-C11 180°", "delta_e_kcal_per_mol": 1.04}
{"conformer": "5", "shape": "C1-N2-C4-C5 -66°; N2-C4-C5-O6 1°; C4-C5-C7-O8 -5°; C5-C7-C9-C10 -171°; C7-C9-C10-C11 70°", "delta_e_kcal_per_mol": 1.38}

**CN(C)CC(=O)C(=O)CCc1ccccc1**

{"conformer": "1", "shape": "C1-N2-C4-C5 71°; N2-C4-C5-O6 -1°; C4-C5-C7-O8 -19°; C5-C7-C9-C10 -100°; C7-C9-C10-C11 56°", "delta_e_kcal_per_mol": 0.00}
{"conformer": "2", "shape": "C1-N2-C4-C5 71°; N2-C4-C5-O6 -4°; C4-C5-C7-O8 -31°; C5-C7-C9-C10 -47°; C7-C9-C10-C11 -40°", "delta_e_kcal_per_mol": 0.62}
{"conformer": "3", "shape": "C1-N2-C4-C5 71°; N2-C4-C5-O6 -2°; C4-C5-C7-O8 -26°; C5-C7-C9-C10 -51°; C7-C9-C10-C11 -42°", "delta_e_kcal_per_mol": 0.64}
{"conformer": "4", "shape": "C1-N2-C4-C5 -66°; N2-C4-C5-O6 0°; C4-C5-C7-O8 27°; C5-C7-C9-C10 51°; C7-C9-C10-C11 42°", "delta_e_kcal_per_mol": 0.78}
{"conformer": "5", "shape": "C1-N2-C4-C5 72°; N2-C4-C5-O6 -4°; C4-C5-C7-O8 2°; C5-C7-C9-C10 -178°; C7-C9-C10-C11 -178°", "delta_e_kcal_per_mol": 1.14}

**CN(C)CC(=O)C(=O)CN**

{"conformer": "1", "shape": "C1-N2-C4-C5 -155°; N2-C4-C5-O6 -107°; C4-C5-C7-O8 35°; C5-C7-C9-N10 -176°; C7-C9-N10-H21 -52°", "delta_e_kcal_per_mol": 0.00}
{"conformer": "2", "shape": "C1-N2-C4-C5 -72°; N2-C4-C5-O6 4°; C4-C5-C7-O8 2°; C5-C7-C9-N10 -178°; C7-C9-N10-H21 -55°", "delta_e_kcal_per_mol": 0.58}
{"conformer": "3", "shape": "C1-N2-C4-C5 65°; N2-C4-C5-O6 0°; C4-C5-C7-O8 0°; C5-C7-C9-N10 -180°; C7-C9-N10-H21 58°", "delta_e_kcal_per_mol": 0.90}
{"conformer": "4", "shape": "C1-N2-C4-C5 -166°; N2-C4-C5-O6 -3°; C4-C5-C7-O8 -6°; C5-C7-C9-N10 -169°; C7-C9-N10-H21 -155°", "delta_e_kcal_per_mol": 1.13}

**CN(C)CC(=O)C(=O)CP(C)C**

{"conformer": "1", "shape": "C1-N2-C4-C5 -83°; N2-C4-C5-O6 99°; C4-C5-C7-O8 -17°; C5-C7-C9-P10 -94°; C7-C9-P10-C11 50°", "delta_e_kcal_per_mol": 0.00}
{"conformer": "2", "shape": "C1-N2-C4-C5 155°; N2-C4-C5-O6 116°; C4-C5-C7-O8 -39°; C5-C7-C9-P10 -74°; C7-C9-P10-C11 -69°", "delta_e_kcal_per_mol": 0.56}
{"conformer": "3", "shape": "C1-N2-C4-C5 64°; N2-C4-C5-O6 4°; C4-C5-C7-O8 -6°; C5-C7-C9-P10 -93°; C7-C9-P10-C11 43°", "delta_e_kcal_per_mol": 1.38}
{"conformer": "4", "shape": "C1-N2-C4-C5 71°; N2-C4-C5-O6 -2°; C4-C5-C7-O8 -16°; C5-C7-C9-P10 -86°; C7-C9-P10-C11 177°", "delta_e_kcal_per_mol": 2.07}

**CN(C)CC(=O)C(=O)CS(C)(=O)=O**

{"conformer": "1", "shape": "C1-N2-C4-C5 89°; N2-C4-C5-O6 -174°; C4-C5-C7-O8 -76°; C5-C7-C9-S10 -72°; C7-C9-S10-C11 -61°", "delta_e_kcal_per_mol": 0.00}
{"conformer": "2", "shape": "C1-N2-C4-C5 -166°; N2-C4-C5-O6 1°; C4-C5-C7-O8 -27°; C5-C7-C9-S10 -89°; C7-C9-S10-C11 -75°", "delta_e_kcal_per_mol": 0.52}
{"conformer": "3", "shape": "C1-N2-C4-C5 -166°; N2-C4-C5-O6 2°; C4-C5-C7-O8 -25°; C5-C7-C9-S10 -64°; C7-C9-S10-C11 109°", "delta_e_kcal_per_mol": 0.95}
{"conformer": "4", "shape": "C1-N2-C4-C5 -72°; N2-C4-C5-O6 0°; C4-C5-C7-O8 -31°; C5-C7-C9-S10 -91°; C7-C9-S10-C11 -75°", "delta_e_kcal_per_mol": 1.06}

**CN(C)CC(=O)C(=O)C[S@](C)=O**

{"conformer": "1", "shape": "C1-N2-C4-C5 -64°; N2-C4-C5-O6 -3°; C4-C5-C7-O8 34°; C5-C7-C9-S10 83°; C7-C9-S10-C11 75°", "delta_e_kcal_per_mol": 0.00}
{"conformer": "2", "shape": "C1-N2-C4-C5 -63°; N2-C4-C5-O6 -8°; C4-C5-C7-O8 34°; C5-C7-C9-S10 81°; C7-C9-S10-C11 74°", "delta_e_kcal_per_mol": 0.04}
{"conformer": "3", "shape": "C1-N2-C4-C5 72°; N2-C4-C5-O6 2°; C4-C5-C7-O8 37°; C5-C7-C9-S10 87°; C7-C9-S10-C11 75°", "delta_e_kcal_per_mol": 0.49}
{"conformer": "4", "shape": "C1-N2-C4-C5 63°; N2-C4-C5-O6 7°; C4-C5-C7-O8 -33°; C5-C7-C9-S10 -66°; C7-C9-S10-C11 111°", "delta_e_kcal_per_mol": 1.09}